A distorted molecule, computed positions (Å) and forces (eV/Å, ±0.009). Atoms in the order of the SMILES, hydrogens last

# C=C[C@H](OC/C=C\CCO)C(F)(F)F

Energy above the relaxed shape: 4.811 eV

27
positions, forces
C -2.598 0.216 -1.794 -0.514 1.339 -4.597
C -1.550 -0.590 -1.964 -0.753 -0.623 -4.048
C -0.860 -1.218 -0.916 0.079 0.374 7.813
O 0.412 -0.705 -0.793 1.773 -0.057 -0.836
C 1.190 -1.040 0.379 -0.327 9.066 -1.761
C 2.292 0.221 0.292 -0.273 -6.564 -2.811
C 2.416 1.245 1.060 -5.971 -2.468 2.591
C 1.288 1.658 1.988 2.054 4.217 -1.211
C 0.147 2.426 1.154 -0.987 2.968 5.788
O -0.673 1.555 0.447 0.420 1.114 0.581
C -0.844 -2.700 -0.767 -4.679 -0.640 -8.100
F -0.354 -3.278 0.184 2.360 -1.645 4.193
F -2.177 -3.104 -0.893 0.679 0.419 0.909
F -0.344 -3.300 -1.963 0.454 0.900 1.467
H -3.142 0.785 -2.765 1.596 -1.837 2.849
H -2.923 0.497 -0.850 -0.584 0.399 1.571
H -1.134 -0.979 -2.959 -0.993 1.196 1.063
H -1.402 -0.906 0.165 0.755 -0.719 -2.358
H 1.584 -1.921 0.348 2.544 -5.147 -0.246
H 0.601 -0.829 1.202 -1.266 -0.143 1.877
H 2.989 -0.065 -0.550 -0.510 0.844 1.091
H 3.103 1.867 0.847 4.794 4.594 -1.137
H 1.782 2.357 2.764 -1.217 -0.810 -1.057
H 0.777 0.932 2.482 -1.031 -2.385 1.330
H 0.569 3.371 0.616 -0.900 -1.812 0.508
H -0.622 2.887 2.171 2.214 -1.025 -3.172
H -0.032 1.426 -0.219 0.278 -1.556 -2.298